Calculated bonds broken and formed (isolated molecules, 298.15 K, bond dissociation enthalpies in kcal/mol, ±0.6 kcal/mol)

CC(=O)NC1CCN(C)CC1 + ClCl → Cl + CC(=O)NC1CCN(C)C(Cl)C1; broken H-C in CC(=O)NC1CCN(C)CC1 91.9, Cl-Cl in ClCl 57.8; formed H-Cl in Cl 103.0, C-Cl in CC(=O)NC1CCN(C)C(Cl)C1 83.9; ΔH 149.7 - 186.9 = -37.2 kcal/mol

CC(=O)NC1CCN(C=O)CC1 + F → CC(=O)NF + O=CN1CCCCC1; broken N-C in CC(=O)NC1CCN(C=O)CC1 96.5, F-H in F 136.3; formed N-F in CC(=O)NF 71.9, C-H in O=CN1CCCCC1 99.3; ΔH 232.8 - 171.2 = 61.6 kcal/mol